**Conformers, computed (isolated molecules, atoms numbered as in the SMILES, hydrogens last, machine-learned potential, ±0.1 kcal/mol)**

O=C(O)CC(=O)S:

conformer,shape,ΔE (kcal/mol)
1,O1-C2-O3-H8 180°; O1-C2-C4-C5 -180°; C2-C4-C5-O6 0°; C4-C5-S7-H11 180°; hydrogen bond O3-H···O6 1.76 Å,0.00
2,O1-C2-O3-H8 0°; O1-C2-C4-C5 4°; C2-C4-C5-O6 88°; C4-C5-S7-H11 178°,0.24
3,O1-C2-O3-H8 -1°; O1-C2-C4-C5 114°; C2-C4-C5-O6 119°; C4-C5-S7-H11 178°,0.27
4,O1-C2-O3-H8 0°; O1-C2-C4-C5 -45°; C2-C4-C5-O6 -58°; C4-C5-S7-H11 178°,0.68
5,O1-C2-O3-H8 -180°; O1-C2-C4-C5 180°; C2-C4-C5-O6 0°; C4-C5-S7-H11 0°; hydrogen bond O3-H···O6 1.75 Å,0.79

O=C(O)c1ccc2nc[nH]c2c1:

conformer,shape,ΔE (kcal/mol)
1,O1-C2-O3-H13 0°; O1-C2-C4-C5 -180°,0.00
2,O1-C2-O3-H13 0°; O1-C2-C4-C5 0°,0.19
3,O1-C2-O3-H13 -173°; O1-C2-C4-C5 -161°,5.73
4,O1-C2-O3-H13 -170°; O1-C2-C4-C5 24°,6.90

CC(C)CNc1cccc(CN)c1:

conformer,shape,ΔE (kcal/mol)
1,C1-C2-C4-N5 58°; C2-C4-N5-C6 63°; C4-N5-C6-C7 -160°; C9-C10-C11-N12 137°; C10-C11-N12-H29 178°,0.00
2,C1-C2-C4-N5 60°; C2-C4-N5-C6 62°; C4-N5-C6-C7 25°; C9-C10-C11-N12 145°; C10-C11-N12-H29 178°,0.19
3,C1-C2-C4-N5 173°; C2-C4-N5-C6 -177°; C4-N5-C6-C7 162°; C9-C10-C11-N12 88°; C10-C11-N12-H29 57°,0.43
4,C1-C2-C4-N5 63°; C2-C4-N5-C6 176°; C4-N5-C6-C7 19°; C9-C10-C11-N12 89°; C10-C11-N12-H29 57°,0.46
5,C1-C2-C4-N5 65°; C2-C4-N5-C6 90°; C4-N5-C6-C7 -17°; C9-C10-C11-N12 -148°; C10-C11-N12-H29 -177°,0.56

OB(O)CC#Cc1nnc(Br)[nH]1:

conformer,shape,ΔE (kcal/mol)
1,H13-O1-B2-O3 179°; O1-B2-O3-H14 180°; O1-B2-C4-C5 -6°,0.00
2,H13-O1-B2-O3 0°; O1-B2-O3-H14 1°; O1-B2-C4-C5 14°,1.71
3,H13-O1-B2-O3 0°; O1-B2-O3-H14 1°; O1-B2-C4-C5 -167°,1.98
4,H13-O1-B2-O3 3°; O1-B2-O3-H14 -3°; O1-B2-C4-C5 87°,2.13
5,H13-O1-B2-O3 0°; O1-B2-O3-H14 1°; O1-B2-C4-C5 10°,2.14

CC(C)(C)c1nc(Cc2ccccc2)c[nH]1:

conformer,shape,ΔE (kcal/mol)
1,C1-C2-C5-N6 -51°; N6-C7-C8-C9 -178°; C7-C8-C9-C10 94°,0.00
2,C1-C2-C5-N6 -59°; N6-C7-C8-C9 -78°; C7-C8-C9-C10 -122°,0.48
3,C1-C2-C5-N6 -175°; N6-C7-C8-C9 -67°; C7-C8-C9-C10 79°,0.65
4,C1-C2-C5-N6 120°; N6-C7-C8-C9 -75°; C7-C8-C9-C10 -117°,0.95

COc1ccc(C(C)=[N+]=[N-])cc1:

conformer,shape,ΔE (kcal/mol)
1,C1-O2-C3-C4 -180°; C5-C6-C7-C8 -180°,0.00
2,C1-O2-C3-C4 0°; C5-C6-C7-C8 -180°,0.06